## Calculated bonds broken and formed (gas phase, 298.15 K, bond dissociation enthalpies in kcal/mol, ±0.5 kcal/mol)

COc1ccc(C=C[N+](=O)[O-])cc1 + chlorine, ClCl -> COc1ccc(C=C[N+](=O)[O-])c(Cl)c1 + hydrogen chloride, Cl; broken C-H in COc1ccc(C=C[N+](=O)[O-])cc1 112.4, Cl-Cl in chlorine, ClCl 57.8; formed C-Cl in COc1ccc(C=C[N+](=O)[O-])c(Cl)c1 95.1, H-Cl in hydrogen chloride, Cl 103.0; ΔH 170.2 - 198.1 = -27.9 kcal/mol

CP(C)C=CCO + hydrogen peroxide, OO -> CP(C)C(O)=CCO + water, O; broken C-H in CP(C)C=CCO 101.3, O-O in hydrogen peroxide, OO 50.1; formed C-O in CP(C)C(O)=CCO 101.7, H-O in water, O 118.6; ΔH 151.4 - 220.3 = -68.9 kcal/mol